Calculated geometry (isolated molecules, Å, at the energy minimum):

22
C8H13Cl
Cl 1.1249 -1.3740 -2.6005
C 1.0512 -0.4979 0.5288
H -1.5205 1.3772 -0.8155
C 0.4323 1.8646 1.0291
H 1.8535 -0.1365 -0.1197
C -0.0021 2.5001 2.1165
C -0.1117 -1.7471 -1.3371
H 0.4036 3.4570 2.4108
H -1.6063 -0.5895 -2.3577
H -0.8488 0.1966 1.2491
H -0.1854 -2.2480 0.7175
C 0.5601 -1.8485 0.0223
H -0.5164 -2.7104 -1.6367
H 1.3784 -2.5663 -0.0242
C -0.6972 0.6625 -0.8411
H 0.0514 1.0592 -1.5313
H 1.2123 2.3183 0.4239
H 1.4726 -0.6086 1.5285
C -0.0746 0.5402 0.5530
C -1.1966 -0.6832 -1.3525
H -2.0027 -1.0410 -0.7036
H -0.7778 2.0753 2.7406

Structure: C=C[C@@H]1CC[C@H](Cl)CC1

22
C8H13Cl
C -0.8987 -0.4354 -1.9142
C 0.2901 0.0828 0.7298
H -1.5508 1.1624 1.0662
C -1.7604 0.0217 -0.7531
H 1.9566 1.2741 3.5569
H -2.6115 0.5920 -1.1239
C -0.9321 0.8534 0.2233
H -0.0455 -2.1327 -0.9487
H -0.0609 -0.7997 1.2758
C 1.1061 0.9232 1.6603
C 0.3074 -1.2224 -1.4391
H 0.9655 -0.2761 3.3866
H 1.5371 0.4878 -0.9738
H -2.1559 -0.8620 -0.2468
H -0.5903 1.7689 -0.2709
H 1.9826 -0.9696 -0.1042
C 1.1306 -0.3896 -0.4597
H 1.5150 1.8372 1.2381
Cl -1.8742 -1.4393 -3.0403
H -0.5782 0.4235 -2.5040
H 0.9115 -1.5268 -2.2932
C 1.3561 0.6265 2.9347

Structure: C=C[C@@H]1CC[C@@H](Cl)CC1

25
C9H14O2
C -1.9261 2.2717 -0.7779
H -1.4100 -1.6983 0.3059
H -0.4786 -1.3765 1.7516
C -1.4132 0.8593 -0.7096
H -0.4300 1.0670 1.1776
C 0.6291 -1.1856 -0.1101
H -2.0725 0.4846 1.3074
H -0.3630 1.0258 -2.5969
H -2.1903 0.2304 -1.1665
H -0.3155 -1.3608 -2.0196
H 1.3309 -0.7374 -2.0970
O -2.1268 2.9791 0.1795
C 0.3994 -0.6899 -1.5353
C 1.8246 -0.5060 0.5449
H 3.1153 -0.5516 2.2379
H 0.6108 1.4201 -1.1872
C -0.1486 0.7342 -1.5668
H 1.9279 -1.8866 2.2034
H 1.4133 -0.2597 2.6258
C 2.0951 -0.8307 1.9941
C -1.1611 0.3961 0.7168
O 2.5476 0.2493 -0.0684
H 0.8952 -2.2487 -0.1374
C -0.6475 -1.0394 0.7290
H -2.1058 2.6535 -1.8012

Structure: CC(=O)[C@@H]1CC[C@H](C=O)CC1